Reaction enthalpies from bond strengths, calculated (isolated molecules, 298.15 K, bond dissociation enthalpies in kJ/mol, from a machine-learned potential, ±2 kJ/mol)

COCCB(C)C + Cl → COCCCl + CBC: ΔH 70.6 kJ/mol
  broken: C-B in COCCB(C)C 428.4, Cl-H in Cl 431.1
  formed: C-Cl in COCCCl 354.7, B-H in CBC 434.2

C=C(C)CCOC(C)=O + CCl → CCOC(C)=O + C=C(C)CCl: ΔH -4.3 kJ/mol
  broken: C-C in C=C(C)CCOC(C)=O 321.7, C-Cl in CCl 349.7
  formed: C-C in CCOC(C)=O 377.3, C-Cl in C=C(C)CCl 298.4